**Bond lengths and angles, computed (isolated molecules, atoms numbered as in the SMILES, hydrogens last)**

COC(=O)[C@@H]1CC[C@]2(Br)[C@H](CC[C@@H]2N)N1

bond     length (Å)
C1-O2    1.432
O2-C3    1.342
C3=O4    1.203
C3-C5    1.508
C5-C6    1.544
C6-C7    1.531
C7-C8    1.514
C8-Br9   1.980
C8-C10   1.529
C10-C11  1.520
C11-C12  1.548
C12-C13  1.548
C13-N14  1.466
C10-N15  1.442
N15-C5   1.457
C13-C8   1.533
C1-H16   1.087
C1-H17   1.084
C1-H18   1.087
C5-H19   1.093
C6-H20   1.090
C6-H21   1.091
C7-H22   1.094
C7-H23   1.091
C10-H24  1.096
C11-H25  1.087
C11-H26  1.089
C12-H27  1.087
C12-H28  1.090
C13-H29  1.092
N14-H30  1.011
N14-H31  1.012
N15-H32  1.015

angle       value (degrees)
C1-O2-C3    114.3
O2-C3-O4    123.8
O2-C3-C5    111.4
O4-C3-C5    124.8
C3-C5-C6    108.1
C3-C5-N15   108.8
C6-C5-N15   115.0
C5-C6-C7    111.9
C6-C7-C8    110.2
C7-C8-Br9   108.3
C7-C8-C10   110.1
C7-C8-C13   120.4
Br9-C8-C10  109.3
Br9-C8-C13  105.8

COC(=O)[C@@H]1CC[C@@]2(CSC)CNN[C@@H]2C1

bond     length (Å)
C1-O2    1.432
O2-C3    1.346
C3=O4    1.205
C3-C5    1.508
C5-C6    1.540
C6-C7    1.533
C7-C8    1.522
C8-C9    1.537
C9-S10   1.816
S10-C11  1.804
C8-C12   1.520
C12-N13  1.490
N13-N14  1.463
N14-C15  1.457
C15-C16  1.510
C16-C5   1.540
C15-C8   1.537
C1-H17   1.084
C1-H18   1.087
C1-H19   1.087
C5-H20   1.091
C6-H21   1.091
C6-H22   1.091
C7-H23   1.094
C7-H24   1.091
C9-H25   1.090
C9-H26   1.087
C11-H27  1.088
C11-H28  1.088
C11-H29  1.088
C12-H30  1.088
C12-H31  1.094
N13-H32  1.010
N14-H33  1.014
C15-H34  1.098
C16-H35  1.091
C16-H36  1.091

angle      value (degrees)
C1-O2-C3   114.4
O2-C3-O4   123.1
O2-C3-C5   111.7
O4-C3-C5   125.3
C3-C5-C6   109.9
C3-C5-C16  111.7
C6-C5-C16  113.1
C5-C6-C7   112.8
C6-C7-C8   110.2
C7-C8-C9   111.6
C7-C8-C12  117.4
C7-C8-C15  108.1
C9-C8-C12  109.6
C9-C8-C15  111.5

COC(=O)[C@@H]1CC[C@]2(CSC)CNN[C@@H]2C1

bond     length (Å)
C1-O2    1.431
O2-C3    1.339
C3=O4    1.208
C3-C5    1.517
C5-C6    1.541
C6-C7    1.525
C7-C8    1.534
C8-C9    1.528
C9-S10   1.811
S10-C11  1.799
C8-C12   1.546
C12-N13  1.458
N13-N14  1.432
N14-C15  1.483
C15-C16  1.522
C16-C5   1.537
C15-C8   1.556
C1-H17   1.084
C1-H18   1.087
C1-H19   1.087
C5-H20   1.092
C6-H21   1.089
C6-H22   1.090
C7-H23   1.092
C7-H24   1.093
C9-H25   1.093
C9-H26   1.093
C11-H27  1.087
C11-H28  1.088
C11-H29  1.088
C12-H30  1.094
C12-H31  1.091
N13-H32  1.012
N14-H33  1.011
C15-H34  1.092
C16-H35  1.092
C16-H36  1.088

angle      value (degrees)
C1-O2-C3   114.4
O2-C3-O4   122.8
O2-C3-C5   111.2
O4-C3-C5   126.0
C3-C5-C6   111.8
C3-C5-C16  111.2
C6-C5-C16  112.0
C5-C6-C7   112.1
C6-C7-C8   112.8
C7-C8-C9   110.6
C7-C8-C12  111.8
C7-C8-C15  111.3
C9-C8-C12  108.9
C9-C8-C15  111.7